Bond strengths, computed (isolated molecules, 298.15 K, ±0.5 kcal/mol)

**N#CC=Cc1ccco1**

| bond | radicals formed | bond dissociation enthalpy (kcal/mol) |
| --- | --- | --- |
| C-C | [C]#N + [CH]=Cc1ccco1 | 134.7 |
| C-C | [CH]=CC#N + [c]1ccco1 | 130.3 |
| C-H | N#CC=Cc1c[c]co1 + [H] (hydrogen atom) | 120.4 |
| C-H | N#CC=Cc1[c]cco1 + [H] (hydrogen atom) | 120.4 |
| C-H | N#CC=Cc1cc[c]o1 + [H] (hydrogen atom) | 120.2 |
| C-H | N#CC=[C]c1ccco1 + [H] (hydrogen atom) | 112.5 |
| C-H | N#C[C]=Cc1ccco1 + [H] (hydrogen atom) | 108.6 |

**N#CCC=CC(F)(F)F**

| bond | radicals formed | bond dissociation enthalpy (kcal/mol) |
| --- | --- | --- |
| C-F | N#CCC=C[C](F)F + [F] (fluorine atom) | 115.9 |
| C-H | N#CCC=[C]C(F)(F)F + [H] (hydrogen atom) | 115.5 |
| C-H | N#CC[C]=CC(F)(F)F + [H] (hydrogen atom) | 112.1 |
| C-C | [CH]=CCC#N + F[C](F)F | 109.8 |
| C-C | [C]#N + [CH2]C=CC(F)(F)F | 105.0 |
| C-C | [CH2]C#N + [CH]=CC(F)(F)F | 94.9 |
| C-H | N#C[CH]C=CC(F)(F)F + [H] (hydrogen atom) | 82.9 |

**NC(=O)C=CC1CC1**

| bond | radicals formed | bond dissociation enthalpy (kcal/mol) |
| --- | --- | --- |
| N-H | [NH]C(=O)C=CC1CC1 + [H] (hydrogen atom) | 111.1 |
| C-C | [CH]=CC(N)=O + [CH]1CC1 | 111.1 |
| C-H | NC(=O)[C]=CC1CC1 + [H] (hydrogen atom) | 109.6 |
| C-H | NC(=O)C=[C]C1CC1 + [H] (hydrogen atom) | 107.2 |
| C-H | NC(=O)C=CC1[CH]C1 + [H] (hydrogen atom) | 107.2 |
| C-C | N[C]=O + [CH]=CC1CC1 | 99.6 |
| C-N | [NH2] (amino radical) + O=[C]C=CC1CC1 | 97.5 |
| C-H | NC(=O)C=C[C]1CC1 + [H] (hydrogen atom) | 93.0 |

**NC(=O)C=CCC(=O)O**

| bond | radicals formed | bond dissociation enthalpy (kcal/mol) |
| --- | --- | --- |
| N-H | [NH]C(=O)C=CCC(=O)O + [H] (hydrogen atom) | 113.4 |
| O-H | NC(=O)C=CCC([O])=O + [H] (hydrogen atom) | 111.6 |
| C-O | NC(=O)C=CC[C]=O + [OH] (hydroxyl radical) | 111.4 |
| C-H | NC(=O)[C]=CCC(=O)O + [H] (hydrogen atom) | 110.0 |
| C-H | NC(=O)C=[C]CC(=O)O + [H] (hydrogen atom) | 108.0 |
| C-C | N[C]=O + [CH]=CCC(=O)O | 101.0 |
| C-N | [NH2] (amino radical) + O=[C]C=CCC(=O)O | 99.7 |
| C-C | [CH]=CC(N)=O + [CH2]C(=O)O | 98.4 |
| C-H | NC(=O)C=C[CH]C(=O)O + [H] (hydrogen atom) | 82.5 |
| C-C | [CH2]C=CC(N)=O + O=[C]O | 77.0 |

**NC(=O)C=CCCl**

| bond | radicals formed | bond dissociation enthalpy (kcal/mol) |
| --- | --- | --- |
| N-H | [NH]C(=O)C=CCCl + [H] (hydrogen atom) | 112.4 |
| C-H | NC(=O)[C]=CCCl + [H] (hydrogen atom) | 110.8 |
| C-H | NC(=O)C=[C]CCl + [H] (hydrogen atom) | 109.2 |
| C-C | N[C]=O + [CH]=CCCl | 100.1 |
| C-C | [CH]=CC(N)=O + [CH2]Cl | 99.5 |
| C-N | [NH2] (amino radical) + O=[C]C=CCCl | 99.0 |
| C-H | NC(=O)C=C[CH]Cl + [H] (hydrogen atom) | 81.9 |
| C-Cl | [CH2]C=CC(N)=O + [Cl] (chlorine atom) | 67.5 |

**NC(=O)C=CCF**

| bond | radicals formed | bond dissociation enthalpy (kcal/mol) |
| --- | --- | --- |
| N-H | [NH]C(=O)C=CCF + [H] (hydrogen atom) | 112.1 |
| C-H | NC(=O)[C]=CCF + [H] (hydrogen atom) | 111.1 |
| C-H | NC(=O)C=[C]CF + [H] (hydrogen atom) | 110.9 |
| C-C | [CH]=CC(N)=O + [CH2]F | 103.0 |
| C-C | N[C]=O + [CH]=CCF | 100.6 |
| C-N | [NH2] (amino radical) + O=[C]C=CCF | 98.9 |
| C-F | [CH2]C=CC(N)=O + [F] (fluorine atom) | 95.8 |
| C-H | NC(=O)C=C[CH]F + [H] (hydrogen atom) | 82.4 |

**NC(=O)C=C[N+](=O)[O-]**

| bond | radicals formed | bond dissociation enthalpy (kcal/mol) |
| --- | --- | --- |
| C-H | NC(=O)C=[C][N+](=O)[O-] + [H] (hydrogen atom) | 117.0 |
| N-H | [NH]C(=O)C=C[N+](=O)[O-] + [H] (hydrogen atom) | 113.1 |
| C-H | NC(=O)[C]=C[N+](=O)[O-] + [H] (hydrogen atom) | 113.0 |
| C-C | N[C]=O + [CH]=C[N+](=O)[O-] | 99.7 |
| C-N | [NH2] (amino radical) + O=[C]C=C[N+](=O)[O-] | 91.9 |
| C-N | [CH]=CC(N)=O + O=[N+][O-] | 69.0 |